# Calculated isomers of C12H12ClNO2 (isolated molecules, 298.15 K, ±0.3 kcal/mol)

isomer: relative enthalpy (kcal/mol)
- C=CO[C@@H](/C=C\c1ccc(Cl)cc1)C(N)=O: 0.1
- C=CO[C@@H](/C=C/c1ccc(Cl)cc1)C(N)=O: 0.0